Conformers (computed, isolated molecules, atoms numbered as in the SMILES, hydrogens last, from a machine-learned potential, ±0.1 kcal/mol):

**CC(C)[C@]1(S)C[C@@H](C(=O)O)C[C@@]1(O)P(C)C**

conformer: shape, ΔE (kcal/mol)
1: C1-C2-C4-S5 73°; C2-C4-S5-H24 -160°; C6-C7-C8-O9 86°; C7-C8-O10-H28 176°; C11-C12-O13-H31 172°, 0.00
2: C1-C2-C4-S5 57°; C2-C4-S5-H24 64°; C6-C7-C8-O9 13°; C7-C8-O10-H28 -178°; C11-C12-O13-H31 -174°, 0.62
3: C1-C2-C4-S5 67°; C2-C4-S5-H24 54°; C6-C7-C8-O9 2°; C7-C8-O10-H28 -179°; C11-C12-O13-H31 56°, 3.00
4: C1-C2-C4-S5 69°; C2-C4-S5-H24 -173°; C6-C7-C8-O9 103°; C7-C8-O10-H28 177°; C11-C12-O13-H31 55°, 3.33

**CC(C)[C@]1(S)CCC[C@]1(F)SC[C@H]1CCCSCOC1**

1: C1-C2-C4-S5 -61°; C2-C4-S5-H28 -82°; C8-C9-S11-C12 58°; C9-S11-C12-C13 152°; S11-C12-C13-C14 160°, 0.00
2: C1-C2-C4-S5 -43°; C2-C4-S5-H28 67°; C8-C9-S11-C12 58°; C9-S11-C12-C13 177°; S11-C12-C13-C14 54°, 1.37
3: C1-C2-C4-S5 -46°; C2-C4-S5-H28 49°; C8-C9-S11-C12 167°; C9-S11-C12-C13 -168°; S11-C12-C13-C14 165°, 1.49
4: C1-C2-C4-S5 -63°; C2-C4-S5-H28 75°; C8-C9-S11-C12 -49°; C9-S11-C12-C13 153°; S11-C12-C13-C14 167°, 1.84
5: C1-C2-C4-S5 -61°; C2-C4-S5-H28 -83°; C8-C9-S11-C12 60°; C9-S11-C12-C13 160°; S11-C12-C13-C14 -62°, 2.12

**CC(C)[C@]1(S)CCC[C@@]1(F)SC[C@@H]1CCCSCOC1**

1: C1-C2-C4-S5 -169°; C2-C4-S5-H28 72°; C8-C9-S11-C12 -49°; C9-S11-C12-C13 -165°; S11-C12-C13-C14 -162°, 0.00
2: C1-C2-C4-S5 63°; C2-C4-S5-H28 -87°; C8-C9-S11-C12 -8°; C9-S11-C12-C13 90°; S11-C12-C13-C14 -167°, 0.27
3: C1-C2-C4-S5 -62°; C2-C4-S5-H28 77°; C8-C9-S11-C12 -10°; C9-S11-C12-C13 92°; S11-C12-C13-C14 -170°, 0.67
4: C1-C2-C4-S5 67°; C2-C4-S5-H28 67°; C8-C9-S11-C12 -8°; C9-S11-C12-C13 89°; S11-C12-C13-C14 -166°, 0.82
5: C1-C2-C4-S5 67°; C2-C4-S5-H28 71°; C8-C9-S11-C12 -42°; C9-S11-C12-C13 -68°; S11-C12-C13-C14 -56°, 1.04

**CC(C)[C@]1(S)CCCC[C@H]1C(F)(F)F**

1: C1-C2-C4-S5 65°; C2-C4-S5-H22 55°; C9-C10-C11-F12 53°; C2 on C4 equatorial; S5 on C4 axial; C11 on C10 equatorial, 0.00
2: C1-C2-C4-S5 -167°; C2-C4-S5-H22 176°; C9-C10-C11-F12 173°; C2 on C4 equatorial; S5 on C4 axial; C11 on C10 equatorial, 1.22
3: C1-C2-C4-S5 -43°; C2-C4-S5-H22 62°; C9-C10-C11-F12 -165°; C2 on C4 equatorial; S5 on C4 axial; C11 on C10 equatorial, 3.10
4: C1-C2-C4-S5 -36°; C2-C4-S5-H22 -67°; C9-C10-C11-F12 -52°; C2 on C4 equatorial; S5 on C4 axial; C11 on C10 equatorial, 4.59
5: C1-C2-C4-S5 -178°; C2-C4-S5-H22 60°; C9-C10-C11-F12 -172°, 5.56

**CC(C)[C@]1(S[C@@H]2NCCO2)CCCC[C@H]2CCNC[C@H]21**

1: C1-C2-C4-S5 -69°; C2-C4-S5-C6 83°; C4-S5-C6-N7 -161°; C14 on C15 axial; C4 on C20 equatorial, 0.00
2: C1-C2-C4-S5 -61°; C2-C4-S5-C6 -39°; C4-S5-C6-N7 -60°; C14 on C15 axial; C4 on C20 equatorial, 2.56
3: C1-C2-C4-S5 -63°; C2-C4-S5-C6 -88°; C4-S5-C6-N7 -92°; C14 on C15 axial; C4 on C20 equatorial, 2.73
4: C1-C2-C4-S5 -61°; C2-C4-S5-C6 -115°; C4-S5-C6-N7 72°; C14 on C15 axial; C4 on C20 equatorial, 4.89
5: C1-C2-C4-S5 -49°; C2-C4-S5-C6 -72°; C4-S5-C6-N7 -141°; C14 on C15 axial; C4 on C20 equatorial, 6.09

**CC(C)[C@]1(SCc2nncc(S)c2NC=O)C[C@H](C(F)(F)F)CN1**

1: C1-C2-C4-S5 61°; C2-C4-S5-C6 -80°; C4-S5-C6-C7 -62°; S5-C6-C7-N8 118°; C10-C11-S12-H35 141°, 0.00
2: C1-C2-C4-S5 -67°; C2-C4-S5-C6 173°; C4-S5-C6-C7 78°; S5-C6-C7-N8 -119°; C10-C11-S12-H35 -142°, 0.34
3: C1-C2-C4-S5 64°; C2-C4-S5-C6 90°; C4-S5-C6-C7 179°; S5-C6-C7-N8 -107°; C10-C11-S12-H35 -142°, 0.60
4: C1-C2-C4-S5 57°; C2-C4-S5-C6 58°; C4-S5-C6-C7 59°; S5-C6-C7-N8 -111°; C10-C11-S12-H35 -150°, 3.82
5: C1-C2-C4-S5 -168°; C2-C4-S5-C6 -175°; C4-S5-C6-C7 -172°; S5-C6-C7-N8 -109°; C10-C11-S12-H35 -141°, 4.53